Calculated isomers (isolated molecules, 298.15 K)

C4H4FN3O (±0.4 kcal/mol):

isomer	ΔH relative to the lowest isomer listed (kcal/mol)
[N-]=[N+]=NC(=O)/C=C/CF	56.8
NC(=O)c1cc(F)[nH]n1	11.0
NC(=O)c1cc(F)n[nH]1	8.6
Nc1nc(=O)[nH]cc1F	0.0

C11H14N2O3S (±0.3 kcal/mol):

isomer	ΔH relative to the lowest isomer listed (kcal/mol)
CO/C(CSC)=N\Cc1ccc([N+](=O)[O-])cc1	2.6
CO/C(CSC)=N/Cc1ccc([N+](=O)[O-])cc1	0.0

C14H12N2O (±0.3 kcal/mol):

isomer	ΔH relative to the lowest isomer listed (kcal/mol)
C=CO[C@H](/C=C\c1ccc(C#N)cc1)CC#N	2.4
C=CO[C@H](/C=C/c1ccc(C#N)cc1)CC#N	0.0

C11H12O (±0.2 kcal/mol):

isomer	ΔH relative to the lowest isomer listed (kcal/mol)
C=C(C)C(=C)/C=C\c1ccco1	2.9
C=C(C)C(=C)/C=C/c1ccco1	0.0

C14H14O (±0.7 kcal/mol):

isomer	ΔH relative to the lowest isomer listed (kcal/mol)
Cc1cc(-c2ccccc2)oc1C1CC1	32.7
O=C[C@@H]1C=C[C@H](Cc2ccccc2)C=C1	31.2
COc1ccc(-c2cccc(C)c2)cc1	10.6
OCC(c1ccccc1)c1ccccc1	9.0
CC(C)c1cccc2ccc(C=O)cc12	0.0

C10H11N3O4 (±0.7 kcal/mol):

isomer	ΔH relative to the lowest isomer listed (kcal/mol)
NC/C=N/OC(=O)Cc1ccc([N+](=O)[O-])cc1	40.8
CC(=O)NC/C(=N\O)c1ccc([N+](=O)[O-])cc1	26.1
N[C@H](C(=O)NCC=O)c1ccc([N+](=O)[O-])cc1	1.6
N[C@H](C=O)C(=O)NCc1ccc([N+](=O)[O-])cc1	0.0

C11H20 (±0.2 kcal/mol):

isomer	ΔH relative to the lowest isomer listed (kcal/mol)
C[C@H]1CCC[C@@H]2CCCC[C@H]21	8.5
C[C@H]1CCC[C@H]2CCCC[C@H]21	2.7
C[C@H]1CCC[C@@H]2CCCC[C@@H]21	2.7
C[C@H]1CCC[C@H]2CCCC[C@@H]21	0.0

C10H10N2O2S (±0.7 kcal/mol):

isomer	ΔH relative to the lowest isomer listed (kcal/mol)
C[S@](=O)[C@H](Cc1ccc(C#N)cc1)N=O	43.6
C[S@](=O)C[C@H](N=O)c1ccc(C#N)cc1	42.5
CS[C@H](C#N)Cc1ccc([N+](=O)[O-])cc1	36.4
C[S@](=O)/C(Cc1ccc(C#N)cc1)=N\O	26.4
CS(=O)(=O)/C=N/Cc1ccc(C#N)cc1	0.0